# Electron affinities of radicals, calculated (isolated molecules, 298.15 K, ±0.4 kcal/mol)

radical: anion; electron affinity (kcal/mol)
[O]Nc1nnco1: [O-]Nc1nnco1; 38.3
[CH2]C(=O)C=C=CCCC: [CH2-]C(=O)C=C=CCCC; 43.4
O[N]c1nnco1: O[N-]c1nnco1; 52.0